Computed bond lengths and angles (isolated molecules, atoms numbered as in the SMILES, hydrogens last)

CC(C)(C)[C@H](Cl)CF

| bond | length (Å) |
| --- | --- |
| C1-C2 | 1.526 |
| C2-C3 | 1.529 |
| C2-C4 | 1.532 |
| C2-C5 | 1.538 |
| C5-Cl6 | 1.802 |
| C5-C7 | 1.520 |
| C7-F8 | 1.387 |

| angle | value (degrees) |
| --- | --- |
| C1-C2-C3 | 109.5 |
| C1-C2-C4 | 109.3 |
| C1-C2-C5 | 112.1 |
| C3-C2-C4 | 108.1 |
| C3-C2-C5 | 108.8 |
| C4-C2-C5 | 108.9 |
| C2-C5-Cl6 | 111.3 |
| C2-C5-C7 | 117.6 |
| Cl6-C5-C7 | 104.2 |
| C5-C7-F8 | 110.3 |

COc1ccc([C@H](Nc2ccco2)C(=O)O)cc1

| bond | length (Å) |
| --- | --- |
| C1-O2 | 1.415 |
| O2-C3 | 1.358 |
| C3:C4 | 1.396 |
| C4:C5 | 1.384 |
| C5:C6 | 1.394 |
| C6-C7 | 1.522 |
| C7-N8 | 1.440 |
| N8-C9 | 1.375 |
| C9:C10 | 1.360 |
| C10:C11 | 1.438 |
| C11:C12 | 1.350 |
| C12:O13 | 1.375 |
| C7-C14 | 1.515 |
| C14=O15 | 1.203 |
| C14-O16 | 1.341 |
| C6:C17 | 1.387 |
| C17:C18 | 1.393 |
| C18:C3 | 1.393 |
| O13:C9 | 1.353 |

| angle | value (degrees) |
| --- | --- |
| C1-O2-C3 | 117.0 |
| O2-C3-C4 | 115.8 |
| O2-C3-C18 | 124.4 |
| C4-C3-C18 | 119.9 |
| C3-C4-C5 | 119.9 |
| C4-C5-C6 | 120.8 |
| C5-C6-C7 | 120.5 |
| C5-C6-C17 | 118.8 |
| C7-C6-C17 | 120.6 |
| C6-C7-N8 | 116.1 |
| C6-C7-C14 | 107.8 |
| N8-C7-C14 | 106.8 |
| C7-N8-C9 | 118.4 |
| N8-C9-C10 | 133.8 |

CC(C)(C)C1=C[C@H]1Cc1ccccc1

| bond | length (Å) |
| --- | --- |
| C1-C2 | 1.531 |
| C2-C3 | 1.530 |
| C2-C4 | 1.526 |
| C2-C5 | 1.486 |
| C5=C6 | 1.298 |
| C6-C7 | 1.505 |
| C7-C8 | 1.521 |
| C8-C9 | 1.506 |
| C9:C10 | 1.397 |
| C10:C11 | 1.389 |
| C11:C12 | 1.392 |
| C12:C13 | 1.389 |
| C13:C14 | 1.392 |
| C7-C5 | 1.504 |
| C14:C9 | 1.394 |

| angle | value (degrees) |
| --- | --- |
| C1-C2-C3 | 109.2 |
| C1-C2-C4 | 110.1 |
| C1-C2-C5 | 109.3 |
| C3-C2-C4 | 110.5 |
| C3-C2-C5 | 108.4 |
| C4-C2-C5 | 109.3 |
| C2-C5-C6 | 150.6 |
| C2-C5-C7 | 144.8 |
| C6-C5-C7 | 64.5 |
| C5-C6-C7 | 64.4 |
| C6-C7-C8 | 121.6 |
| C6-C7-C5 | 51.1 |
| C8-C7-C5 | 122.1 |
| C7-C8-C9 | 112.6 |

O=C(O)[C@H](NC1CCC1)c1cccs1

| bond | length (Å) |
| --- | --- |
| O1=C2 | 1.202 |
| C2-O3 | 1.342 |
| C2-C4 | 1.521 |
| C4-N5 | 1.447 |
| N5-C6 | 1.441 |
| C6-C7 | 1.535 |
| C7-C8 | 1.545 |
| C8-C9 | 1.545 |
| C4-C10 | 1.506 |
| C10:C11 | 1.367 |
| C11:C12 | 1.421 |
| C12:C13 | 1.366 |
| C13:S14 | 1.711 |
| C9-C6 | 1.554 |
| S14:C10 | 1.716 |

| angle | value (degrees) |
| --- | --- |
| O1-C2-O3 | 123.3 |
| O1-C2-C4 | 124.6 |
| O3-C2-C4 | 112.0 |
| C2-C4-N5 | 108.5 |
| C2-C4-C10 | 112.3 |
| N5-C4-C10 | 110.5 |
| C4-N5-C6 | 113.1 |
| N5-C6-C7 | 117.0 |
| N5-C6-C9 | 121.7 |
| C7-C6-C9 | 88.4 |
| C6-C7-C8 | 88.0 |
| C7-C8-C9 | 88.4 |
| C8-C9-C6 | 87.3 |
| C4-C10-C11 | 126.8 |